Effects of one substituent, calculated (gas phase, 298.15 K, ±0.5 kcal/mol):

Bond dissociation enthalpy:

{"substituent": "carboxy", "molecule": "O=C(O)CNC(=O)COP(=O)(O)O", "product": "O=C(O)[CH]NC(=O)COP(=O)(O)O + [H]", "bond_dissociation_enthalpy_kcal_per_mol": 89.8}
{"substituent": "mercapto", "molecule": "O=C(COP(=O)(O)O)NCS", "product": "O=C(COP(=O)(O)O)N[CH]S + [H]", "bond_dissociation_enthalpy_kcal_per_mol": 93.2}
{"substituent": "hydroxymethyl", "molecule": "O=C(COP(=O)(O)O)NCCO", "product": "O=C(COP(=O)(O)O)N[CH]CO + [H]", "bond_dissociation_enthalpy_kcal_per_mol": 93.5}
{"substituent": "H", "molecule": "CNC(=O)COP(=O)(O)O", "product": "[CH2]NC(=O)COP(=O)(O)O + [H]", "bond_dissociation_enthalpy_kcal_per_mol": 94.8}
{"substituent": "acetamido", "molecule": "CC(=O)NCNC(=O)COP(=O)(O)O", "product": "CC(=O)N[CH]NC(=O)COP(=O)(O)O + [H]", "bond_dissociation_enthalpy_kcal_per_mol": 95.9}
{"substituent": "benzyl", "molecule": "O=C(COP(=O)(O)O)NCCc1ccccc1", "product": "O=C(COP(=O)(O)O)N[CH]Cc1ccccc1 + [H]", "bond_dissociation_enthalpy_kcal_per_mol": 96.6}
{"substituent": "acetoxy", "molecule": "CC(=O)OCNC(=O)COP(=O)(O)O", "product": "CC(=O)O[CH]NC(=O)COP(=O)(O)O + [H]", "bond_dissociation_enthalpy_kcal_per_mol": 98.6}

{"substituent": "H", "molecule": "Cc1cccc(C(F)F)c1", "product": "Cc1[c]c(C(F)F)ccc1 + [H]", "bond_dissociation_enthalpy_kcal_per_mol": 113.0}
{"substituent": "amino", "molecule": "NCc1cccc(C(F)F)c1", "product": "NCc1[c]c(C(F)F)ccc1 + [H]", "bond_dissociation_enthalpy_kcal_per_mol": 113.0}
{"substituent": "4-fluorophenyl", "molecule": "Fc1ccc(Cc2cccc(C(F)F)c2)cc1", "product": "Fc1ccc(Cc2[c]c(C(F)F)ccc2)cc1 + [H]", "bond_dissociation_enthalpy_kcal_per_mol": 113.2}
{"substituent": "hydroxy", "molecule": "OCc1cccc(C(F)F)c1", "product": "OCc1[c]c(C(F)F)ccc1 + [H]", "bond_dissociation_enthalpy_kcal_per_mol": 113.4}
{"substituent": "4-pyridyl", "molecule": "FC(F)c1cccc(Cc2ccncc2)c1", "product": "FC(F)c1[c]c(Cc2ccncc2)ccc1 + [H]", "bond_dissociation_enthalpy_kcal_per_mol": 113.8}
{"substituent": "chloro", "molecule": "FC(F)c1cccc(CCl)c1", "product": "FC(F)c1[c]c(CCl)ccc1 + [H]", "bond_dissociation_enthalpy_kcal_per_mol": 114.0}

Proton affinity:

{"substituent": "nitro", "molecule": "CCc1ccc([N+](=O)[O-])nn1", "product": "CCc1ccc([N+](=O)[O-])n[nH+]1", "proton_affinity_kcal_per_mol": 212.0}
{"substituent": "methylsulfonyl", "molecule": "CCc1ccc(S(C)(=O)=O)nn1", "product": "CCc1ccc(S(C)(=O)=O)n[nH+]1", "proton_affinity_kcal_per_mol": 216.0}
{"substituent": "trifluoromethyl", "molecule": "CCc1ccc(C(F)(F)F)nn1", "product": "CCc1ccc(C(F)(F)F)n[nH+]1", "proton_affinity_kcal_per_mol": 216.6}
{"substituent": "carbamoyl", "molecule": "CCc1ccc(C(N)=O)nn1", "product": "CCc1ccc(C(N)=O)n[nH+]1", "proton_affinity_kcal_per_mol": 220.3}
{"substituent": "bromo", "molecule": "CCc1ccc(Br)nn1", "product": "CCc1ccc(Br)n[nH+]1", "proton_affinity_kcal_per_mol": 220.6}
{"substituent": "acetyl", "molecule": "CCc1ccc(C(C)=O)nn1", "product": "CCc1ccc(C(C)=O)n[nH+]1", "proton_affinity_kcal_per_mol": 221.4}
{"substituent": "methoxycarbonyl", "molecule": "CCc1ccc(C(=O)OC)nn1", "product": "CCc1ccc(C(=O)OC)n[nH+]1", "proton_affinity_kcal_per_mol": 223.4}
{"substituent": "hydroxy", "molecule": "CCc1ccc(O)nn1", "product": "CCc1ccc(O)n[nH+]1", "proton_affinity_kcal_per_mol": 224.6}
{"substituent": "mercapto", "molecule": "CCc1ccc(S)nn1", "product": "CCc1ccc(S)n[nH+]1", "proton_affinity_kcal_per_mol": 224.9}
{"substituent": "acetoxy", "molecule": "CCc1ccc(OC(C)=O)nn1", "product": "CCc1ccc(OC(C)=O)n[nH+]1", "proton_affinity_kcal_per_mol": 225.7}
{"substituent": "hydroxymethyl", "molecule": "CCc1ccc(CO)nn1", "product": "CCc1ccc(CO)n[nH+]1", "proton_affinity_kcal_per_mol": 226.8}
{"substituent": "acetamido", "molecule": "CCc1ccc(NC(C)=O)nn1", "product": "CCc1ccc(NC(C)=O)n[nH+]1", "proton_affinity_kcal_per_mol": 227.9}
{"substituent": "vinyl", "molecule": "C=Cc1ccc(CC)nn1", "product": "C=Cc1ccc(CC)[nH+]n1", "proton_affinity_kcal_per_mol": 228.1}
{"substituent": "methylthio", "molecule": "CCc1ccc(SC)nn1", "product": "CCc1ccc(SC)n[nH+]1", "proton_affinity_kcal_per_mol": 228.6}
{"substituent": "methoxy", "molecule": "CCc1ccc(OC)nn1", "product": "CCc1ccc(OC)n[nH+]1", "proton_affinity_kcal_per_mol": 228.7}
{"substituent": "methyl", "molecule": "CCc1ccc(C)nn1", "product": "CCc1ccc(C)n[nH+]1", "proton_affinity_kcal_per_mol": 229.4}
{"substituent": "phenyl", "molecule": "CCc1ccc(-c2ccccc2)nn1", "product": "CCc1ccc(-c2ccccc2)n[nH+]1", "proton_affinity_kcal_per_mol": 229.9}
{"substituent": "cyclopropyl", "molecule": "CCc1ccc(C2CC2)nn1", "product": "CCc1ccc(C2CC2)n[nH+]1", "proton_affinity_kcal_per_mol": 230.3}
{"substituent": "tert-butyl", "molecule": "CCc1ccc(C(C)(C)C)nn1", "product": "CCc1ccc(C(C)(C)C)n[nH+]1", "proton_affinity_kcal_per_mol": 230.7}
{"substituent": "dimethylamino", "molecule": "CCc1ccc(N(C)C)nn1", "product": "CCc1ccc(N(C)C)n[nH+]1", "proton_affinity_kcal_per_mol": 237.0}